Proton affinities (calculated, isolated molecules, 298.15 K, from a machine-learned potential, ±2 kJ/mol):

C=CCC(=O)N(C)CC(F)(F)F

ion formed: atom; proton affinity (kJ/mol)
C=CCC(=[OH+])N(C)CC(F)(F)F: O; 896.5

CN(C)c1cc(N)ccn1

CN(C)c1cc(N)cc[nH+]1: N; 1010.9
C[NH+](C)c1cc(N)ccn1: N; 955.0
CN(C)c1cc([NH3+])ccn1: N; 875.2

CC(=O)CN(C)C(=O)Cc1ccccc1

CC(=O)CN(C)C(=[OH+])Cc1ccccc1: O; 939.1

NC(=O)C1CC(c2ccccc2)OC1=O

NC(=[OH+])C1CC(c2ccccc2)OC1=O: O; 886.2
NC(=O)C1CC(c2ccccc2)OC1=[OH+]: O; 880.1
NC(=O)C1CC(c2ccccc2)[OH+]C1=O: O; 777.0